Relaxed molecules, computed positions (bohr). Atoms in the order of the SMILES, hydrogens last

CC(=O)OCN=[N+]=[N-]:

atom x y z
C1 -0.543 -3.756 1.920
C2 0.374 -1.297 0.866
O3 1.765 0.170 1.905
O4 -0.581 -0.888 -1.470
C5 0.182 1.432 -2.617
N6 -1.230 3.574 -1.653
N7 -0.135 4.803 0.021
N8 0.632 6.112 1.522
H9 -2.588 -3.678 2.130
H10 -0.106 -5.279 0.613
H11 0.340 -4.089 3.735
H12 2.211 1.681 -2.385
H13 -0.324 1.216 -4.587

C=C(C)/C=C\[C@@H](O)C#CC:

atom x y z
C1 1.593 2.769 1.866
C2 3.185 0.821 2.139
C3 5.855 1.178 3.025
C4 2.425 -1.812 1.667
C5 1.032 -2.682 -0.255
C6 -0.004 -1.146 -2.399
O7 0.366 -2.610 -4.633
C8 -2.692 -0.564 -2.018
C9 -4.905 -0.081 -1.738
C10 -7.578 0.483 -1.366
H11 -0.359 2.492 1.329
H12 2.214 4.680 2.234
H13 7.194 0.489 1.618
H14 6.191 0.103 4.755
H15 6.259 3.158 3.402
H16 3.139 -3.189 3.009
H17 0.609 -4.680 -0.380
H18 1.039 0.632 -2.532
H19 -0.719 -1.930 -5.919
H20 -8.038 2.356 -2.081
H21 -8.750 -0.891 -2.351
H22 -8.056 0.419 0.634